## Proton affinities (calculated, gas phase, 298.15 K, ±2 kJ/mol)

### Nc1ccc(S)cn1

| ion formed | atom | proton affinity (kJ/mol) |
| --- | --- | --- |
| Nc1ccc(S)c[nH+]1 | N | 937.0 |
| [NH3+]c1ccc(S)cn1 | N | 869.7 |
| Nc1ccc([SH2+])cn1 | S | 804.0 |

### O=C(O)CNC(F)F

| ion formed | atom | proton affinity (kJ/mol) |
| --- | --- | --- |
| O=C(O)C[NH2+]C(F)F | N | 836.6 |
| OC(=[OH+])CNC(F)F | O | 812.6 |
| O=C([OH2+])CNC(F)F | O | 728.3 |

### COC(=O)CC(C)C(F)(F)F

| ion formed | atom | proton affinity (kJ/mol) |
| --- | --- | --- |
| COC(=[OH+])CC(C)C(F)(F)F | O | 819.8 |
| C[OH+]C(=O)CC(C)C(F)(F)F | O | 741.3 |

### O=C(O)c1ccc(C2CC2)nc1

| ion formed | atom | proton affinity (kJ/mol) |
| --- | --- | --- |
| O=C(O)c1ccc(C2CC2)[nH+]c1 | N | 932.4 |
| OC(=[OH+])c1ccc(C2CC2)nc1 | O | 818.0 |

### CC(C)(C)c1nc(-c2ccccc2)c[nH]1

| ion formed | atom | proton affinity (kJ/mol) |
| --- | --- | --- |
| CC(C)(C)c1[nH]cc(-c2ccccc2)[nH+]1 | N | 989.1 |

### C=CCC(=C)COC=C

| ion formed | atom | proton affinity (kJ/mol) |
| --- | --- | --- |
| C=CCC(=C)C[OH+]C=C | O | 819.5 |

### NC1CCCC(C2CC2)C1

| ion formed | atom | proton affinity (kJ/mol) |
| --- | --- | --- |
| [NH3+]C1CCCC(C2CC2)C1 | N | 938.2 |